Calculated proton affinities (isolated molecules, 298.15 K, machine-learned potential, ±2 kJ/mol)

**CC(=O)c1cc(N(C)C)[nH]n1**

{"ion_formed": "CC(=O)c1cc(N(C)C)[nH][nH+]1", "atom": "N", "proton_affinity_kj_per_mol": 940.0}
{"ion_formed": "CC(=[OH+])c1cc(N(C)C)[nH]n1", "atom": "O", "proton_affinity_kj_per_mol": 903.2}
{"ion_formed": "CC(=O)c1cc([NH+](C)C)[nH]n1", "atom": "N", "proton_affinity_kj_per_mol": 873.7}

**CC(=O)c1cc(O)n[nH]1**

{"ion_formed": "CC(=O)c1cc(O)[nH+][nH]1", "atom": "N", "proton_affinity_kj_per_mol": 878.8}
{"ion_formed": "CC(=O)c1cc([OH2+])n[nH]1", "atom": "O", "proton_affinity_kj_per_mol": 714.2}

**CC(=O)c1cc(S(C)(=O)=O)[nH]n1**

{"ion_formed": "CC(=O)c1cc(S(C)(=O)=O)[nH][nH+]1", "atom": "N", "proton_affinity_kj_per_mol": 853.5}
{"ion_formed": "CC(=[OH+])c1cc(S(C)(=O)=O)[nH]n1", "atom": "O", "proton_affinity_kj_per_mol": 844.6}
{"ion_formed": "CC(=O)c1cc(S(C)(=O)=[OH+])[nH]n1", "atom": "O", "proton_affinity_kj_per_mol": 780.1}